Calculated isomers (isolated molecules, 298.15 K)

C9H16OSi (±0.2 kcal/mol):

isomer: ΔH relative to the lowest isomer listed (kcal/mol)
- C[Si](C)(C)/C=C/C=C/[C@@H]1CO1: 0.0
- C[Si](C)(C)/C=C/C=C\[C@@H]1CO1: 1.6
- C[Si](C)(C)/C=C\C=C\[C@@H]1CO1: 2.1
- C[Si](C)(C)/C=C\C=C/[C@@H]1CO1: 3.6

C8H16OS (±0.2 kcal/mol):

- CS[C@@H]1C[C@H](C(C)C)CO1: 0.0
- CS[C@@H]1C[C@@H](C(C)C)CO1: 0.3

C7H14O3Si (±0.5 kcal/mol):

- CC(=O)CCO[SiH2]CC(C)=O: 0.0
- COC(=O)CC(=O)[Si](C)(C)C: 6.5
- O=C(O)C[SiH2]OCC1CCC1: 7.8
- CC(=O)OCO[SiH2]C1CCC1: 15.9
- C[Si](C)(C)C(=O)C(=O)CCO: 17.8
- COC(=O)CO[SiH2]C1CCC1: 24.6

C11H18FNO4S (±0.3 kcal/mol):

- CN[C@@H]1S[C@@H](C(=O)O)C[C@@H](F)[C@@H](C=O)C[C@H]1CO: 0.0
- CN[C@@H]1S[C@H](C(=O)O)C[C@@H](F)[C@@H](C=O)C[C@H]1CO: 1.8
- CN[C@@H]1S[C@@H](C(=O)O)C[C@H](F)[C@@H](C=O)C[C@H]1CO: 2.0
- CN[C@@H]1S[C@H](C(=O)O)C[C@@H](F)[C@H](C=O)C[C@@H]1CO: 5.5

C11H14O3 (±0.6 kcal/mol):

- COc1cc(CCO)ccc1C(C)=O: 0.0
- C[C@@]1(Oc2cccc(CCO)c2)CO1: 20.1

C8H13NO2 (±0.2 kcal/mol):

- C=C[C@@H](O)N/C=C\CC(C)=O: 0.0
- C=C[C@@H](O)N/C=C/CC(C)=O: 1.8

C10H15N2O2PS (±0.3 kcal/mol):

- CSc1cccc(N(O)[P@@](C)C/C=N\O)c1: 0.0
- CSc1cccc(N(O)[P@@](C)C/C=N/O)c1: 3.5

C4H10OSi (±0.3 kcal/mol):

- C=C(C)C[SiH2]O: 0.0
- O[SiH2]CC1CC1: 11.4
- C[SiH2]CC(C)=O: 14.2
- C=CC[SiH2]CO: 43.5